# Bonds broken and formed, computed (gas phase, 298.15 K, bond dissociation enthalpies in kJ/mol, machine-learned potential, ±2 kJ/mol)

NC(=O)CC(=O)NCc1ccc(C(F)(F)F)cc1 + chlorine (ClCl) -> NC(=O)CC(=O)NCc1ccc(C(F)(F)F)c(Cl)c1 + hydrogen chloride (Cl); broken C-H in NC(=O)CC(=O)NCc1ccc(C(F)(F)F)cc1 476.1, Cl-Cl in chlorine (ClCl) 242.0; formed C-Cl in NC(=O)CC(=O)NCc1ccc(C(F)(F)F)c(Cl)c1 397.0, H-Cl in hydrogen chloride (Cl) 431.1; ΔH 718.1 - 828.1 = -110.0 kJ/mol

NC(=O)CC(=O)NCc1ccccc1 + chloromethane (CCl) -> methane (C) + NC(=O)CC(=O)NCc1ccc(Cl)cc1; broken H-C in NC(=O)CC(=O)NCc1ccccc1 471.6, C-Cl in chloromethane (CCl) 349.7; formed H-C in methane (C) 438.0, C-Cl in NC(=O)CC(=O)NCc1ccc(Cl)cc1 406.5; ΔH 821.3 - 844.5 = -23.2 kJ/mol

NC(=O)CNC(=O)CBr + hydrogen chloride (Cl) -> NC(=O)CNC(=O)C(Cl)Br + hydrogen ([H][H]); broken C-H in NC(=O)CNC(=O)CBr 393.8, Cl-H in hydrogen chloride (Cl) 431.1; formed C-Cl in NC(=O)CNC(=O)C(Cl)Br 301.6, H-H in hydrogen ([H][H]) 435.4; ΔH 824.9 - 737.0 = 87.9 kJ/mol

NC(=O)CNC(=O)CC(F)(F)F + hydrogen peroxide (OO) -> NC(=O)CNO + O=C(O)CC(F)(F)F; broken N-C in NC(=O)CNC(=O)CC(F)(F)F 406.5, O-O in hydrogen peroxide (OO) 209.5; formed N-O in NC(=O)CNO 257.7, C-O in O=C(O)CC(F)(F)F 456.4; ΔH 616.0 - 714.1 = -98.1 kJ/mol

NC(=O)CNC(=O)CCc1ccccc1 + hydrogen peroxide (OO) -> O=C(O)CNC(=O)CCc1ccccc1 + hydroxylamine (NO); broken C-N in NC(=O)CNC(=O)CCc1ccccc1 426.4, O-O in hydrogen peroxide (OO) 209.5; formed C-O in O=C(O)CNC(=O)CCc1ccccc1 459.3, N-O in hydroxylamine (NO) 265.9; ΔH 635.9 - 725.2 = -89.3 kJ/mol

NCC(=O)NCCC(=O)O + bromine (BrBr) -> O=C(O)CCNC(=O)CBr + NBr; broken C-N in NCC(=O)NCCC(=O)O 349.7, Br-Br in bromine (BrBr) 192.5; formed C-Br in O=C(O)CCNC(=O)CBr 276.2, N-Br in NBr 217.8; ΔH 542.2 - 494.0 = 48.2 kJ/mol

NCC(=O)NCO + hydrogen bromide (Br) -> OCBr + NCC(N)=O; broken C-N in NCC(=O)NCO 416.5, Br-H in hydrogen bromide (Br) 364.7; formed C-Br in OCBr 287.5, N-H in NCC(N)=O 474.5; ΔH 781.2 - 762.0 = 19.2 kJ/mol